## Bond lengths and angles of C=CSc1nnc(OC)n1[C@@H](OC(=O)c1ncon1)O[C@H](C)NN (calculated, isolated molecules, atoms numbered as in the SMILES, hydrogens last)

| bond | length (Å) |
| --- | --- |
| C1=C2 | 1.332 |
| C2-S3 | 1.759 |
| S3-C4 | 1.739 |
| C4:N5 | 1.302 |
| N5:N6 | 1.391 |
| N6:C7 | 1.302 |
| C7-O8 | 1.325 |
| O8-C9 | 1.436 |
| C7:N10 | 1.364 |
| N10-C11 | 1.427 |
| C11-O12 | 1.443 |
| O12-C13 | 1.342 |
| C13=O14 | 1.197 |
| C13-C15 | 1.491 |
| C15:N16 | 1.377 |
| N16:C17 | 1.291 |
| C17:O18 | 1.334 |
| O18:N19 | 1.389 |
| C11-O20 | 1.360 |
| O20-C21 | 1.462 |
| C21-C22 | 1.507 |
| C21-N23 | 1.428 |
| N23-N24 | 1.427 |
| N10:C4 | 1.386 |
| N19:C15 | 1.304 |

| angle | value (degrees) |
| --- | --- |
| C1-C2-S3 | 128.0 |
| C2-S3-C4 | 101.1 |
| S3-C4-N5 | 125.5 |
| S3-C4-N10 | 124.2 |
| N5-C4-N10 | 110.3 |
| C4-N5-N6 | 107.8 |
| N5-N6-C7 | 106.6 |
| N6-C7-O8 | 127.8 |
| N6-C7-N10 | 111.8 |
| O8-C7-N10 | 120.5 |
| C7-O8-C9 | 113.3 |
| C7-N10-C11 | 128.3 |
| C7-N10-C4 | 103.6 |
| C11-N10-C4 | 128.0 |